Conformers of NC(=O)[C@H](N)C(=O)OCC=O, computed (isolated molecules, atoms numbered as in the SMILES, hydrogens last, from a machine-learned potential, ±0.004 eV)

conformer: shape | relative energy (eV)
- 1: H12-N1-C2-O3 6°; N1-C2-C4-N5 158°; C2-C4-N5-H15 -82°; C2-C4-C6-O7 87°; C4-C6-O8-C9 175°; hydrogen bond N1-H···O11 2.06 Å | 0.000
- 2: H12-N1-C2-O3 -173°; N1-C2-C4-N5 -26°; C2-C4-N5-H15 -83°; C2-C4-C6-O7 89°; C4-C6-O8-C9 171° | 0.028
- 3: H12-N1-C2-O3 1°; N1-C2-C4-N5 -19°; C2-C4-N5-H15 162°; C2-C4-C6-O7 -122°; C4-C6-O8-C9 171° | 0.063
- 4: H12-N1-C2-O3 4°; N1-C2-C4-N5 144°; C2-C4-N5-H15 48°; C2-C4-C6-O7 -105°; C4-C6-O8-C9 -176°; hydrogen bond N1-H···O11 2.06 Å | 0.075